Computed bond dissociation enthalpy by substituent (gas phase, 298.15 K, ±2 kJ/mol):

substituent: molecule | product | bond dissociation enthalpy (kJ/mol)
- amino: Nc1cc(C2CC2)n[nH]1 | NC1=CC(C2CC2)=N[N]1 + [H] | 367
- bromo: Brc1cc(C2CC2)n[nH]1 | BrC1=CC(C2CC2)=N[N]1 + [H] | 414
- cyano: N#Cc1cc(C2CC2)n[nH]1 | N#CC1=CC(C2CC2)=N[N]1 + [H] | 424
- formyl: O=Cc1cc(C2CC2)n[nH]1 | O=CC1=CC(C2CC2)=N[N]1 + [H] | 434
- methoxycarbonyl: COC(=O)c1cc(C2CC2)n[nH]1 | COC(=O)C1=CC(C2CC2)=N[N]1 + [H] | 440